Electron affinities of radicals, calculated (isolated molecules, 298.15 K, machine-learned potential, ±1.9 kJ/mol)

radical: anion | electron affinity (kJ/mol)
- C#CC(=O)[CH]C1CC1: C#CC(=O)[CH-]C1CC1 | 188.8
- [C]#CC(=O)CC1CC1: [C-]#CC(=O)CC1CC1 | 356.8